Isomers, computed (gas phase, 298.15 K):

C13H15N5O2S2 (±0.04 eV):

{"isomer": "Cc1nnnc(N)c1S(=O)(=O)N[C@@H]1CSCc2ccccc21", "relative_enthalpy_ev": 0.000}
{"isomer": "C#Cc1ccc(N(C)CS(N)(=O)=O)c(CCc2nnns2)c1", "relative_enthalpy_ev": 1.890}

C5H3N3O (±0.018 eV):

{"isomer": "N#Cc1c[nH]c(C=O)n1", "relative_enthalpy_ev": 0.000}
{"isomer": "c1cnc2ocnc2n1", "relative_enthalpy_ev": 0.053}
{"isomer": "N#Cc1nc(C=O)c[nH]1", "relative_enthalpy_ev": 0.170}
{"isomer": "c1cc2ocnc2nn1", "relative_enthalpy_ev": 1.005}
{"isomer": "c1cc2cnnnc2o1", "relative_enthalpy_ev": 1.908}
{"isomer": "c1cc2oncc2nn1", "relative_enthalpy_ev": 2.160}
{"isomer": "c1nncc2nocc12", "relative_enthalpy_ev": 2.586}
{"isomer": "c1cc2conc2nn1", "relative_enthalpy_ev": 2.760}

C14H20ClN7 (±0.04 eV):

{"isomer": "CN(c1ccnc(Cl)c1)[C@H]1N[C@@H](CCc2ccn[nH]2)[C@@H](N)N1", "relative_enthalpy_ev": 0.000}
{"isomer": "C[C@@]12CCCC[C@@]1(CN(C#N)c1nccnn1)NCN[C@@H]2Cl", "relative_enthalpy_ev": 0.927}